# Computed conformers of CN[C@@H]1C[C@@H](S)C[C@@H]2[C@H](CCN2/C=N/c2cnccn2)N1 (isolated molecules, atoms numbered as in the SMILES, hydrogens last, from a machine-learned potential, ±0.1 kcal/mol)

conformer: shape, ΔE (kcal/mol)
- 1: C1-N2-C3-C4 -69°; C4-C5-S6-H30 64°; C11-N12-C13-N14 -7°; C13-N14-C15-C16 169°, 0.00
- 2: C1-N2-C3-C4 -68°; C4-C5-S6-H30 180°; C11-N12-C13-N14 -5°; C13-N14-C15-C16 -166°, 0.16
- 3: C1-N2-C3-C4 -68°; C4-C5-S6-H30 -60°; C11-N12-C13-N14 167°; C13-N14-C15-C16 163°, 0.47
- 4: C1-N2-C3-C4 -166°; C4-C5-S6-H30 63°; C11-N12-C13-N14 168°; C13-N14-C15-C16 166°, 0.80
- 5: C1-N2-C3-C4 -166°; C4-C5-S6-H30 -61°; C11-N12-C13-N14 -6°; C13-N14-C15-C16 -179°, 1.38